## Computed bond dissociation enthalpy by substituent (gas phase, 298.15 K, machine-learned potential, ±0.6 kcal/mol)

| substituent | molecule | product | bond dissociation enthalpy (kcal/mol) |
| --- | --- | --- | --- |
| formyl | O=CC(=O)CCC(=O)CC(=O)O | [CH2]CC(=O)C=O + O=[C]CC(=O)O | 86.7 |
| trifluoromethoxy | O=C(O)CC(=O)CCC(=O)OC(F)(F)F | O=[C]CC(=O)O + [CH2]CC(=O)OC(F)(F)F | 86.8 |
| acetoxy | CC(=O)OC(=O)CCC(=O)CC(=O)O | [CH2]CC(=O)OC(C)=O + O=[C]CC(=O)O | 87.0 |
| H | O=CCCC(=O)CC(=O)O | [CH2]CC=O + O=[C]CC(=O)O | 87.0 |
| ethyl | CCC(=O)CCC(=O)CC(=O)O | [CH2]CC(=O)CC + O=[C]CC(=O)O | 88.1 |
| 4-methylphenyl | Cc1ccc(C(=O)CCC(=O)CC(=O)O)cc1 | [CH2]CC(=O)c1ccc(C)cc1 + O=[C]CC(=O)O | 88.4 |